Conformers, computed (gas phase, atoms numbered as in the SMILES, hydrogens last, ±0.4 kJ/mol):

C=Cc1ccnc(C#N)n1

conformer: shape | energy above the lowest (kJ/mol)
- 1: C1-C2-C3-C4 180° | 0.0
- 2: C1-C2-C3-C4 2° | 3.6

ClC/C=C/[C@@H]1C[C@@H]1Br

- 1: Cl1-C2-C3-C4 118°; C3-C4-C5-C6 -144° | 0.0
- 2: Cl1-C2-C3-C4 118°; C3-C4-C5-C6 -26° | 3.7
- 3: Cl1-C2-C3-C4 -118°; C3-C4-C5-C6 -31° | 4.5
- 4: Cl1-C2-C3-C4 -3°; C3-C4-C5-C6 149° | 13.6

ClC/C=C\[C@@H]1C[C@H]1Br

- 1: Cl1-C2-C3-C4 -108°; C3-C4-C5-C6 121° | 0.0
- 2: Cl1-C2-C3-C4 110°; C3-C4-C5-C6 -47° | 2.2
- 3: Cl1-C2-C3-C4 -110°; C3-C4-C5-C6 -68° | 7.2
- 4: Cl1-C2-C3-C4 101°; C3-C4-C5-C6 41° | 12.1

CCOc1cc(NC(=O)c2cccnc2)cc(Cl)n1

- 1: C1-C2-O3-C4 -178°; C2-O3-C4-C5 180°; C5-C6-N7-C8 -174°; C6-N7-C8-O9 2°; N7-C8-C10-C11 -157° | 0.0
- 2: C1-C2-O3-C4 81°; C2-O3-C4-C5 -178°; C5-C6-N7-C8 4°; C6-N7-C8-O9 2°; N7-C8-C10-C11 -158° | 0.6
- 3: C1-C2-O3-C4 81°; C2-O3-C4-C5 -178°; C5-C6-N7-C8 -174°; C6-N7-C8-O9 2°; N7-C8-C10-C11 -158° | 1.2
- 4: C1-C2-O3-C4 -180°; C2-O3-C4-C5 180°; C5-C6-N7-C8 -174°; C6-N7-C8-O9 2°; N7-C8-C10-C11 30° | 3.7
- 5: C1-C2-O3-C4 81°; C2-O3-C4-C5 -179°; C5-C6-N7-C8 7°; C6-N7-C8-O9 3°; N7-C8-C10-C11 30° | 4.2

O=C(O)c1cncnc1

- 1: O1-C2-O3-H10 0°; O1-C2-C4-C5 0° | 0.0
- 2: O1-C2-O3-H10 -173°; O1-C2-C4-C5 -161° | 28.6

NN[C@@H]1CC[C@@H]1Cl

- 1: H8-N1-N2-C3 156°; N1-N2-C3-C4 173° | 0.0
- 2: H8-N1-N2-C3 -37°; N1-N2-C3-C4 171° | 3.5
- 3: H8-N1-N2-C3 -153°; N1-N2-C3-C4 47° | 5.6
- 4: H8-N1-N2-C3 -32°; N1-N2-C3-C4 -85° | 7.9
- 5: H8-N1-N2-C3 -155°; N1-N2-C3-C4 -67° | 11.5